Bonds broken and formed (computed, isolated molecules, 298.15 K, bond dissociation enthalpies in kcal/mol, machine-learned potential, ±0.5 kcal/mol)

Fc1cncnc1 + hydrogen ([H][H]) → pyrimidine (c1cncnc1) + hydrogen fluoride (F)
Broken: C-F in Fc1cncnc1 124.8, H-H in hydrogen ([H][H]) 104.1
Formed: C-H in pyrimidine (c1cncnc1) 114.1, F-H in hydrogen fluoride (F) 136.3
ΔH = 228.9 - 250.4 = -21.5 kcal/mol

Fc1ncc(C2CC2)cn1 + hydrogen fluoride (F) → Fc1cnc(F)nc1 + cyclopropane (C1CC1)
Broken: C-C in Fc1ncc(C2CC2)cn1 115.8, F-H in hydrogen fluoride (F) 136.3
Formed: C-F in Fc1cnc(F)nc1 125.1, C-H in cyclopropane (C1CC1) 108.7
ΔH = 252.1 - 233.8 = 18.3 kcal/mol